Computed reaction enthalpies from bond strengths (gas phase, 298.15 K, bond dissociation enthalpies in kJ/mol, ±3 kJ/mol):

NCCC(=O)Nc1cccc([N+](=O)[O-])c1 + Cl -> NCCl + CC(=O)Nc1cccc([N+](=O)[O-])c1
Broken: C-C in NCCC(=O)Nc1cccc([N+](=O)[O-])c1 346.1, Cl-H in Cl 431.1
Formed: C-Cl in NCCl 342.8, C-H in CC(=O)Nc1cccc([N+](=O)[O-])c1 410.2
ΔH = 777.2 - 753.0 = 24.2 kJ/mol